Acidities, computed (gas phase, 298.15 K, from a machine-learned potential, ±2 kJ/mol)

NC(=O)CC(S)C(=O)O:

{"ion_formed": "NC(=O)CC([S-])C(=O)O", "atom": "S", "deprotonation_enthalpy_kj_per_mol": 1349.9}
{"ion_formed": "NC(=O)CC(S)C(=O)[O-]", "atom": "O", "deprotonation_enthalpy_kj_per_mol": 1362.4}
{"ion_formed": "NC(=O)C[C-](S)C(=O)O", "atom": "C", "deprotonation_enthalpy_kj_per_mol": 1433.5}
{"ion_formed": "NC(=O)[CH-]C(S)C(=O)O", "atom": "C", "deprotonation_enthalpy_kj_per_mol": 1440.7}

CC(=O)C(O)CC(=O)O:

{"ion_formed": "CC(=O)C(O)CC(=O)[O-]", "atom": "O", "deprotonation_enthalpy_kj_per_mol": 1378.9}
{"ion_formed": "CC(=O)[C-](O)CC(=O)O", "atom": "C", "deprotonation_enthalpy_kj_per_mol": 1456.8}
{"ion_formed": "CC(=O)C(O)[CH-]C(=O)O", "atom": "C", "deprotonation_enthalpy_kj_per_mol": 1468.0}

O=CCC(O)CCO:

{"ion_formed": "O=C[CH-]C(O)CCO", "atom": "C", "deprotonation_enthalpy_kj_per_mol": 1451.8}
{"ion_formed": "O=CCC([O-])CCO", "atom": "O", "deprotonation_enthalpy_kj_per_mol": 1472.1}